# Bond dissociation enthalpies (calculated, gas phase, 298.15 K, some bonds left out, ±2 kJ/mol)

## NS(=O)(=O)C1CCc2cc(S(=O)(=O)C(Br)C=NO)ccc2N1

bond: radicals formed, bond dissociation enthalpy (kJ/mol)
- N-S: [NH2] (amino radical) + O=[S](=O)C1CCc2cc(S(=O)(=O)C(Br)C=NO)ccc2N1, 305
- C-S: N[S](=O)=O + O=S(=O)(c1ccc2c(c1)CC[CH]N2)C(Br)C=NO, 285
- C-S: NS(=O)(=O)C1CCc2c[c]ccc2N1 + O=[S](=O)C(Br)C=NO, 380
- C-S: NS(=O)(=O)C1CCc2cc([S](=O)=O)ccc2N1 + ON=C[CH]Br, 234
- C-Br: NS(=O)(=O)C1CCc2cc(S(=O)(=O)[CH]C=NO)ccc2N1 + [Br] (bromine atom), 234
- C-C: NS(=O)(=O)C1CCc2cc(S(=O)(=O)[CH]Br)ccc2N1 + [CH]=NO, 403
- N-O: [N]=CC(Br)S(=O)(=O)c1ccc2c(c1)CCC(S(N)(=O)=O)N2 + [OH] (hydroxyl radical), 277
- N-H: [NH]S(=O)(=O)C1CCc2cc(S(=O)(=O)C(Br)C=NO)ccc2N1 + [H] (hydrogen atom), 450
- C-H: NS(=O)(=O)[C]1CCc2cc(S(=O)(=O)C(Br)C=NO)ccc2N1 + [H] (hydrogen atom), 376
- C-H: NS(=O)(=O)C1[CH]Cc2cc(S(=O)(=O)C(Br)C=NO)ccc2N1 + [H] (hydrogen atom), 425
- C-H: NS(=O)(=O)C1C[CH]c2cc(S(=O)(=O)C(Br)C=NO)ccc2N1 + [H] (hydrogen atom), 365
- C-H: NS(=O)(=O)C1CCc2[c]c(S(=O)(=O)C(Br)C=NO)ccc2N1 + [H] (hydrogen atom), 480
- C-H: NS(=O)(=O)C1CCc2cc(S(=O)(=O)[C](Br)C=NO)ccc2N1 + [H] (hydrogen atom), 405
- C-H: NS(=O)(=O)C1CCc2cc(S(=O)(=O)C(Br)[C]=NO)ccc2N1 + [H] (hydrogen atom), 459
- O-H: NS(=O)(=O)C1CCc2cc(S(=O)(=O)C(Br)C=N[O])ccc2N1 + [H] (hydrogen atom), 368
- C-H: NS(=O)(=O)C1CCc2cc(S(=O)(=O)C(Br)C=NO)[c]cc2N1 + [H] (hydrogen atom), 485
- C-H: NS(=O)(=O)C1CCc2cc(S(=O)(=O)C(Br)C=NO)c[c]c2N1 + [H] (hydrogen atom), 478
- N-H: NS(=O)(=O)C1CCc2cc(S(=O)(=O)C(Br)C=NO)ccc2[N]1 + [H] (hydrogen atom), 380

## NS(=O)(=O)C1CNC1

- N-S: [NH2] (amino radical) + O=[S](=O)C1CNC1, 328
- C-S: N[S](=O)=O + [CH]1CNC1, 322
- N-H: [NH]S(=O)(=O)C1CNC1 + [H] (hydrogen atom), 445
- C-H: NS(=O)(=O)[C]1CNC1 + [H] (hydrogen atom), 424
- C-H: NS(=O)(=O)C1[CH]NC1 + [H] (hydrogen atom), 393
- N-H: NS(=O)(=O)C1C[N]C1 + [H] (hydrogen atom), 394

## NS(=O)(=O)C1CNCC([N+](=O)[O-])C1

- N-S: [NH2] (amino radical) + O=[N+]([O-])C1CNCC([S](=O)=O)C1, 328
- C-S: N[S](=O)=O + O=[N+]([O-])C1C[CH]CNC1, 316
- N-H: [NH]S(=O)(=O)C1CNCC([N+](=O)[O-])C1 + [H] (hydrogen atom), 447
- C-H: NS(=O)(=O)[C]1CNCC([N+](=O)[O-])C1 + [H] (hydrogen atom), 413
- C-H: NS(=O)(=O)C1[CH]NCC([N+](=O)[O-])C1 + [H] (hydrogen atom), 390
- N-H: NS(=O)(=O)C1C[N]CC([N+](=O)[O-])C1 + [H] (hydrogen atom), 410
- C-H: NS(=O)(=O)C1CN[CH]C([N+](=O)[O-])C1 + [H] (hydrogen atom), 380
- C-H: NS(=O)(=O)C1CNC[C]([N+](=O)[O-])C1 + [H] (hydrogen atom), 403
- C-H: NS(=O)(=O)C1[CH]C([N+](=O)[O-])CNC1 + [H] (hydrogen atom), 418

## NS(=O)(=O)C1COC(O)(O)N1

- N-S: [NH2] (amino radical) + O=[S](=O)C1COC(O)(O)N1, 310
- C-S: N[S](=O)=O + OC1(O)N[CH]CO1, 294
- C-O: NS(=O)(=O)C1CO[C](O)N1 + [OH] (hydroxyl radical), 453
- N-H: [NH]S(=O)(=O)C1COC(O)(O)N1 + [H] (hydrogen atom), 450
- C-H: NS(=O)(=O)[C]1COC(O)(O)N1 + [H] (hydrogen atom), 391
- C-H: NS(=O)(=O)C1[CH]OC(O)(O)N1 + [H] (hydrogen atom), 392
- O-H: NS(=O)(=O)C1COC([O])(O)N1 + [H] (hydrogen atom), 459
- N-H: NS(=O)(=O)C1COC(O)(O)[N]1 + [H] (hydrogen atom), 422